Conformers of N=CCCc1ccccc1 (calculated, gas phase, atoms numbered as in the SMILES, hydrogens last, machine-learned potential, ±0.4 kJ/mol)

conformer: shape, ΔE (kJ/mol)
1: N1-C2-C3-C4 0°; C2-C3-C4-C5 179°; C3-C4-C5-C6 -89°, 0.0
2: N1-C2-C3-C4 -113°; C2-C3-C4-C5 -62°; C3-C4-C5-C6 -77°, 2.5
3: N1-C2-C3-C4 -113°; C2-C3-C4-C5 -178°; C3-C4-C5-C6 -83°, 2.7
4: N1-C2-C3-C4 1°; C2-C3-C4-C5 179°; C3-C4-C5-C6 89°, 4.3
5: N1-C2-C3-C4 -128°; C2-C3-C4-C5 59°; C3-C4-C5-C6 -116°, 4.7